Bond lengths and angles (computed, isolated molecules, atoms numbered as in the SMILES, hydrogens last)

**NS(=O)(=O)C(F)(F)c1c(O)ncnc1CCC=O**

| bond | length (Å) |
| --- | --- |
| N1-S2 | 1.607 |
| S2=O3 | 1.421 |
| S2=O4 | 1.420 |
| S2-C5 | 1.851 |
| C5-F6 | 1.356 |
| C5-F7 | 1.341 |
| C5-C8 | 1.505 |
| C8:C9 | 1.410 |
| C9-O10 | 1.327 |
| C9:N11 | 1.325 |
| N11:C12 | 1.328 |
| C12:N13 | 1.323 |
| N13:C14 | 1.344 |
| C14-C15 | 1.513 |
| C15-C16 | 1.518 |
| C16-C17 | 1.499 |
| C17=O18 | 1.212 |
| C14:C8 | 1.397 |
| N1-H19 | 1.007 |
| N1-H20 | 1.015 |
| O10-H21 | 0.965 |
| C12-H22 | 1.082 |
| C15-H23 | 1.091 |
| C15-H24 | 1.083 |
| C16-H25 | 1.094 |
| C16-H26 | 1.089 |
| C17-H27 | 1.101 |

| angle | value (degrees) |
| --- | --- |
| N1-S2-O3 | 108.1 |
| N1-S2-O4 | 107.7 |
| N1-S2-C5 | 104.9 |
| O3-S2-O4 | 123.4 |
| O3-S2-C5 | 105.4 |
| O4-S2-C5 | 105.9 |
| S2-C5-F6 | 107.1 |
| S2-C5-F7 | 106.9 |
| S2-C5-C8 | 112.4 |
| F6-C5-F7 | 106.4 |
| F6-C5-C8 | 111.8 |
| F7-C5-C8 | 111.8 |
| C5-C8-C9 | 119.7 |
| C5-C8-C14 | 124.5 |

**FC1=CCC[C@@H]1c1ccncc1**

| bond | length (Å) |
| --- | --- |
| F1-C2 | 1.336 |
| C2=C3 | 1.328 |
| C3-C4 | 1.504 |
| C4-C5 | 1.544 |
| C5-C6 | 1.548 |
| C6-C7 | 1.504 |
| C7:C8 | 1.390 |
| C8:C9 | 1.390 |
| C9:N10 | 1.334 |
| N10:C11 | 1.337 |
| C11:C12 | 1.388 |
| C6-C2 | 1.499 |
| C12:C7 | 1.393 |
| C3-H13 | 1.079 |
| C4-H14 | 1.089 |
| C4-H15 | 1.092 |
| C5-H16 | 1.090 |
| C5-H17 | 1.088 |
| C6-H18 | 1.094 |
| C8-H19 | 1.082 |
| C9-H20 | 1.082 |
| C11-H21 | 1.082 |
| C12-H22 | 1.082 |

| angle | value (degrees) |
| --- | --- |
| F1-C2-C3 | 125.7 |
| F1-C2-C6 | 118.9 |
| C3-C2-C6 | 115.3 |
| C2-C3-C4 | 109.6 |
| C3-C4-C5 | 103.3 |
| C4-C5-C6 | 106.3 |
| C5-C6-C7 | 113.1 |
| C5-C6-C2 | 100.4 |
| C7-C6-C2 | 114.9 |
| C6-C7-C8 | 121.3 |
| C6-C7-C12 | 121.4 |
| C8-C7-C12 | 117.2 |
| C7-C8-C9 | 119.3 |
| C8-C9-N10 | 123.8 |